# Calculated proton affinities of C=Cc1ccc(C(N)=O)cc1N (gas phase, 298.15 K, from a machine-learned potential, ±0.5 kcal/mol)

ion formed	atom	proton affinity (kcal/mol)
C=Cc1ccc(C(N)=[OH+])cc1N	O	217.7
C=Cc1ccc(C(N)=O)cc1[NH3+]	N	211.5